**Bond dissociation enthalpy by substituent (calculated, gas phase, 298.15 K, from a machine-learned potential, ±1.9 kJ/mol)**

| substituent | molecule | product | bond dissociation enthalpy (kJ/mol) |
| --- | --- | --- | --- |
| dimethylphosphino | CP(C)C(O)(C#N)CB(O)O | CP(C)C([O])(C#N)CB(O)O + [H] | 401.0 |
| dihydroxyboryl | N#CC(O)(CB(O)O)B(O)O | N#CC([O])(CB(O)O)B(O)O + [H] | 440.7 |
| isopropyl | CC(C)C(O)(C#N)CB(O)O | CC(C)C([O])(C#N)CB(O)O + [H] | 447.2 |
| 4-aminophenyl | N#CC(O)(CB(O)O)c1ccc(N)cc1 | N#CC([O])(CB(O)O)c1ccc(N)cc1 + [H] | 448.5 |
| ethyl | CCC(O)(C#N)CB(O)O | CCC([O])(C#N)CB(O)O + [H] | 451.8 |
| H | N#CC(O)CB(O)O | N#CC([O])CB(O)O + [H] | 455.8 |
| trifluoromethoxy | N#CC(O)(CB(O)O)OC(F)(F)F | N#CC([O])(CB(O)O)OC(F)(F)F + [H] | 460.8 |